Calculated bonds broken and formed (gas phase, 298.15 K, bond dissociation enthalpies in kJ/mol, machine-learned potential, ±2 kJ/mol)

O=[N+]([O-])Cc1ccc([N+](=O)[O-])cc1 + hydrogen peroxide (OO) → O=[N+]([O-])c1ccc(O)cc1 + O=[N+]([O-])CO
Broken: C-C in O=[N+]([O-])Cc1ccc([N+](=O)[O-])cc1 425, O-O in hydrogen peroxide (OO) 210
Formed: C-O in O=[N+]([O-])c1ccc(O)cc1 472, C-O in O=[N+]([O-])CO 404
ΔH = 635 - 876 = -241 kJ/mol

C#CC1CCCC(C#C)N1 + bromine (BrBr) → C#CC1CCCC(Br)N1 + bromoacetylene (C#CBr)
Broken: C-C in C#CC1CCCC(C#C)N1 491, Br-Br in bromine (BrBr) 192
Formed: C-Br in C#CC1CCCC(Br)N1 294, C-Br in bromoacetylene (C#CBr) 399
ΔH = 683 - 693 = -10 kJ/mol

C#CC1CCCC(C(=O)O)N1 + ammonia (N) → hydroxylamine (NO) + C#CC1CCCC(C=O)N1
Broken: O-C in C#CC1CCCC(C(=O)O)N1 457, N-H in ammonia (N) 449
Formed: O-N in hydroxylamine (NO) 266, C-H in C#CC1CCCC(C=O)N1 376
ΔH = 906 - 642 = 264 kJ/mol

C#CC1CCCC(Cc2ccccc2)N1 + methane (C) → propyne (C#CC) + c1ccc(CC2CCCCN2)cc1
Broken: C-C in C#CC1CCCC(Cc2ccccc2)N1 491, C-H in methane (C) 438
Formed: C-C in propyne (C#CC) 528, C-H in c1ccc(CC2CCCCN2)cc1 378
ΔH = 929 - 906 = 23 kJ/mol